Conformers of CC(=O)CCC(=O)/C=C\Oc1ccccc1 (computed, gas phase, atoms numbered as in the SMILES, hydrogens last, ±0.4 kJ/mol)

conformer: shape | ΔE (kJ/mol)
1: C1-C2-C4-C5 -174°; C2-C4-C5-C6 152°; C4-C5-C6-O7 110°; C5-C6-C8-C9 -3°; C8-C9-O10-C11 144° | 0.0
2: C1-C2-C4-C5 174°; C2-C4-C5-C6 176°; C4-C5-C6-O7 -2°; C5-C6-C8-C9 -1°; C8-C9-O10-C11 -163° | 0.3
3: C1-C2-C4-C5 -148°; C2-C4-C5-C6 66°; C4-C5-C6-O7 3°; C5-C6-C8-C9 178°; C8-C9-O10-C11 -167° | 4.5
4: C1-C2-C4-C5 94°; C2-C4-C5-C6 180°; C4-C5-C6-O7 -1°; C5-C6-C8-C9 -2°; C8-C9-O10-C11 -159° | 6.9